Calculated forces (±0.009 eV/Å), one bond to hydrogen stretched or pressed. Atoms in the order of the SMILES, hydrogens last

molecule	bond	relaxed length (Å)	length (Å)	force on H, away from its neighbour (eV/Å)	energy above the relaxed shape (eV)
COC[C@@H](O)[C@H](O)[C@H]1CO1	C1–H13	1.093	1.421	-4.267	0.954
OB(O)COCc1ccc(Cl)cc1	C6–H19	1.096	1.206	-2.515	0.154
C=CC/C=C/C[N+](=O)[O-]	C6–H18	1.084	1.192	-2.730	0.163
CCC/C=C/COS(=O)(=O)O	C2–H15	1.092	1.311	-3.812	0.512
C=C(C)[C@@H]1C=C(P(C)C)C1	C1–H12	1.081	1.298	-4.193	0.556
CC(=O)O[C@@H]1CC[C@H]1c1ccc(C(F)(F)F)cc1	C8–H27	1.093	1.202	-2.549	0.154
CC(=O)N[C@@H](C)Br	C6–H15	1.091	1.418	-4.486	0.996